Reaction thermochemistry, computed (isolated molecules, 298.15 K, ±0.7 kcal/mol):

reaction,type,ΔH (kcal/mol)
CC(CC[N+](=O)[O-])c1ccccc1 + 3 [H][H] → CC(CCN)c1ccccc1 + 2 O,reduction of the nitro group with hydrogen,-101.5
CC(CC[N+](=O)[O-])c1ccccc1 + O[N+](=O)[O-] → CC(CC[N+](=O)[O-])c1ccccc1[N+](=O)[O-] + O,nitration of the aromatic ring with nitric acid,-26.7
CC(CC[N+](=O)[O-])c1ccccc1 + ClCl → CC(CC(Cl)[N+](=O)[O-])c1ccccc1 + Cl,chlorination of a saturated carbon,-25.5
CC(CC[N+](=O)[O-])c1ccccc1 + ClCl → CC(CC[N+](=O)[O-])c1ccccc1Cl + Cl,chlorination of the aromatic ring,-28.2
Cc1cccc(CCC2CC2)c1 + O[N+](=O)[O-] → Cc1cccc(CCC2CC2)c1[N+](=O)[O-] + O,nitration of the aromatic ring with nitric acid,-28.7
Cc1cccc(CCC2CC2)c1 + O[N+](=O)[O-] → Cc1cc(CCC2CC2)ccc1[N+](=O)[O-] + O,nitration of the aromatic ring with nitric acid,-29.5
Cc1cccc(CCC2CC2)c1 + ClCl → Cc1cccc(CCC2CC2)c1Cl + Cl,chlorination of the aromatic ring,-30.9
Cc1cccc(CCC2CC2)c1 + C → CC1CC1 + CCc1cccc(C)c1,exchange of groups with methane,3.5
O=[N+]([O-])CCC(Cl)C1CC1 + [H][H] → CCCC(Cl)CC[N+](=O)[O-],opening of the three-membered ring with hydrogen,-35.8
O=[N+]([O-])CCC(Cl)C1CC1 + O → O=[N+]([O-])CCC(O)C1CC1 + Cl,exchange of chlorine for hydroxyl,4.2
O=[N+]([O-])CCC(Cl)C1CC1 + C → CCC[N+](=O)[O-] + ClCC1CC1,exchange of groups with methane,6.0
O=[N+]([O-])CCC(Cl)C1CC1 → O=[N+]([O-])CCC=C1CC1 + Cl,loss of hydrogen chloride,25.6
NS(=O)(=O)c1cscn1 + O[N+](=O)[O-] → NS(=O)(=O)c1ncsc1[N+](=O)[O-] + O,nitration of the aromatic ring with nitric acid,-16.0
NS(=O)(=O)c1cscn1 + ClCl → NS(=O)(=O)c1csc(Cl)n1 + Cl,chlorination of the aromatic ring,-26.1
NS(=O)(=O)c1cscn1 + O[N+](=O)[O-] → NS(=O)(=O)c1csc([N+](=O)[O-])n1 + O,nitration of the aromatic ring with nitric acid,-21.0
NS(=O)(=O)c1cscn1 + ClCl → NS(=O)(=O)c1ncsc1Cl + Cl,chlorination of the aromatic ring,-20.9
OCCC1=NOCC1 + C → CCC1=NOCC1 + CO,exchange of groups with methane,7.9
OCCC1=NOCC1 → O=CCC1=NOCC1 + [H][H],loss of hydrogen from the alcohol,19.8
OCCC1=NOCC1 → C=CC1=NOCC1 + O,loss of water,7.8
OCCC1=NOCC1 + C → CC1=NOCC1 + CCO,exchange of groups with methane,4.6